Reaction enthalpies from bond strengths, calculated (isolated molecules, 298.15 K, bond dissociation enthalpies in kJ/mol, machine-learned potential, ±2 kJ/mol)

COCC(N)(O)[SiH3] + Cl → COCCl + NC(O)[SiH3]: ΔH 45 kJ/mol
  broken: C-C in COCC(N)(O)[SiH3] 326, Cl-H in Cl 431
  formed: C-Cl in COCCl 349, C-H in NC(O)[SiH3] 363

CN(CC(=O)O)C(=O)CS + C → CC(=O)CS + CNCC(=O)O: ΔH 65 kJ/mol
  broken: C-N in CN(CC(=O)O)C(=O)CS 378, C-H in C 438
  formed: C-C in CC(=O)CS 355, N-H in CNCC(=O)O 396

NC(=O)c1cccnc1C(N)=O + C → Cc1ncccc1C(N)=O + NC=O: ΔH 43 kJ/mol
  broken: C-C in NC(=O)c1cccnc1C(N)=O 397, C-H in C 438
  formed: C-C in Cc1ncccc1C(N)=O 399, C-H in NC=O 393

CC(=O)OC1CC(Cl)C(=O)O1 + C → CC1CC(Cl)C(=O)O1 + CC(=O)O: ΔH -19 kJ/mol
  broken: C-O in CC(=O)OC1CC(Cl)C(=O)O1 383, C-H in C 438
  formed: C-C in CC1CC(Cl)C(=O)O1 383, O-H in CC(=O)O 457